**Heats of reaction, computed (gas phase, 298.15 K, machine-learned potential, ±3 kJ/mol)**

reaction: type, ΔH (kJ/mol)
N#CCC(N)CC#N + C → CC#N + CC(N)CC#N: exchange of groups with methane, 3
O=[N+]([O-])c1cccc(Cc2ccccc2)n1 + ClCl → O=[N+]([O-])c1cccc(Cc2ccc(Cl)cc2)n1 + Cl: chlorination of the aromatic ring, -123
COC(=O)c1cnc(CN)nc1 + O → CO + NCc1ncc(C(=O)O)cn1: hydrolysis of the C(=O)-O bond, 22